Calculated dissociation curves (isolated molecules, molecules kept rigid in the shapes that they have in contact, zero with the same shapes far apart, ±0.004 eV)

C=C(C)/C=C/P and CCl, C···Cl

distance (Å): energy (eV)
3.14: -0.088
3.34: -0.148
3.54: -0.161
3.74: -0.154
3.94: -0.136
4.24: -0.107
4.54: -0.081
5.04: -0.049
5.54: -0.030
6.54: -0.012
7.54: -0.006
9.54: -0.002

O=c1cc[nH]c(=O)[nH]1 and NO, H···N

1.49: -0.168
1.69: -0.513
1.89: -0.588
2.09: -0.548
2.29: -0.467
2.59: -0.340
2.89: -0.239
3.39: -0.130
3.89: -0.073
4.89: -0.026
5.89: -0.010
7.89: -0.002

CO and NN, H···N

1.55: -0.098
1.75: -0.303
1.95: -0.347
2.15: -0.324
2.35: -0.278
2.65: -0.206
2.95: -0.148
3.45: -0.086
3.95: -0.052
4.95: -0.023
5.95: -0.012
7.95: -0.004

O and NN, H···N

1.55: -0.089
1.75: -0.288
1.95: -0.331
2.15: -0.309
2.35: -0.265
2.65: -0.197
2.95: -0.142
3.45: -0.083
3.95: -0.050
4.95: -0.022
5.95: -0.011
7.95: -0.004